Effects of one substituent, computed (gas phase, 298.15 K, machine-learned potential, ±0.02 eV)

**Bond dissociation enthalpy**

| substituent | molecule | product | bond dissociation enthalpy (eV) |
| --- | --- | --- | --- |
| carboxy | NC(=O)CNCC(=O)O | [NH]CC(N)=O + [CH2]C(=O)O | 3.403 |
| acetamido | CC(=O)NCNCC(N)=O | [CH2]NC(C)=O + [NH]CC(N)=O | 3.444 |
| mercapto | NC(=O)CNCS | [NH]CC(N)=O + [CH2]S | 3.359 |
| hydroxymethyl | NC(=O)CNCCO | [NH]CC(N)=O + [CH2]CO | 3.652 |
| aminomethyl | NCCNCC(N)=O | [CH2]CN + [NH]CC(N)=O | 3.636 |
| amino | NCNCC(N)=O | [CH2]N + [NH]CC(N)=O | 3.368 |
| H | CNCC(N)=O | [CH3] + [NH]CC(N)=O | 3.528 |
| methyl | CCNCC(N)=O | [CH2]C + [NH]CC(N)=O | 3.573 |
| phenyl | NC(=O)CNCc1ccccc1 | [NH]CC(N)=O + [CH2]c1ccccc1 | 3.046 |
| ethyl | CCCNCC(N)=O | [CH2]CC + [NH]CC(N)=O | 3.582 |
| acetoxy | CC(=O)OCNCC(N)=O | [CH2]OC(C)=O + [NH]CC(N)=O | 3.784 |
| benzyl | NC(=O)CNCCc1ccccc1 | [NH]CC(N)=O + [CH2]Cc1ccccc1 | 3.664 |
| methylthio | CSCNCC(N)=O | [CH2]SC + [NH]CC(N)=O | 3.267 |
| chloro | NC(=O)CNCCl | [NH]CC(N)=O + [CH2]Cl | 3.659 |
| trifluoromethyl | NC(=O)CNCC(F)(F)F | [NH]CC(N)=O + [CH2]C(F)(F)F | 3.642 |
| bromo | NC(=O)CNCBr | [NH]CC(N)=O + [CH2]Br | 3.720 |
| formyl | NC(=O)CNCC=O | [NH]CC(N)=O + [CH2]C=O | 3.261 |
| nitro | NC(=O)CNC[N+](=O)[O-] | [NH]CC(N)=O + [CH2][N+](=O)[O-] | 3.703 |
| tert-butyl | CC(C)(C)CNCC(N)=O | [CH2]C(C)(C)C + [NH]CC(N)=O | 3.620 |
| isopropyl | CC(C)CNCC(N)=O | [CH2]C(C)C + [NH]CC(N)=O | 3.590 |
| vinyl | C=CCNCC(N)=O | [CH2]C=C + [NH]CC(N)=O | 2.940 |
| carbamoyl | NC(=O)CNCC(N)=O | [CH2]C(N)=O + [NH]CC(N)=O | 3.400 |
| acetyl | CC(=O)CNCC(N)=O | [CH2]C(C)=O + [NH]CC(N)=O | 3.351 |
| methoxy | COCNCC(N)=O | [CH2]OC + [NH]CC(N)=O | 3.620 |
| methoxycarbonyl | COC(=O)CNCC(N)=O | [CH2]C(=O)OC + [NH]CC(N)=O | 3.416 |
| ethynyl | C#CCNCC(N)=O | C#C[CH2] + [NH]CC(N)=O | 3.044 |
| cyano | N#CCNCC(N)=O | [CH2]C#N + [NH]CC(N)=O | 3.175 |
| cyclopropyl | NC(=O)CNCC1CC1 | [NH]CC(N)=O + [CH2]C1CC1 | 3.487 |
| fluoro | NC(=O)CNCF | [NH]CC(N)=O + [CH2]F | 3.916 |
| methylsulfonyl | CS(=O)(=O)CNCC(N)=O | [CH2]S(C)(=O)=O + [NH]CC(N)=O | 3.763 |
| hydroxy | NC(=O)CNCO | [NH]CC(N)=O + [CH2]O | 3.672 |
| dimethylamino | CN(C)CNCC(N)=O | [CH2]N(C)C + [NH]CC(N)=O | 3.319 |

**Proton affinity**

| substituent | molecule | product | proton affinity (eV) |
| --- | --- | --- | --- |
| hydroxy | OC1CN(C(F)(F)F)CCO1 | OC1CN(C(F)(F)F)CC[OH+]1 | 8.262 |
| methylsulfonyl | CS(=O)(=O)C1CN(C(F)(F)F)CCO1 | CS(=O)(=O)C1CN(C(F)(F)F)CC[OH+]1 | 8.032 |
| bromo | FC(F)(F)N1CCOC(Br)C1 | FC(F)(F)N1CC[OH+]C(Br)C1 | 7.884 |
| methyl | CC1CN(C(F)(F)F)CCO1 | CC1CN(C(F)(F)F)CC[OH+]1 | 8.263 |
| fluoro | FC1CN(C(F)(F)F)CCO1 | FC1CN(C(F)(F)F)CC[OH+]1 | 7.776 |
| acetoxy | CC(=O)OC1CN(C(F)(F)F)CCO1 | CC(=O)OC1CN(C(F)(F)F)CC[OH+]1 | 8.463 |
| chloro | FC(F)(F)N1CCOC(Cl)C1 | FC(F)(F)N1CC[OH+]C(Cl)C1 | 7.796 |
| ethynyl | C#CC1CN(C(F)(F)F)CCO1 | C#CC1CN(C(F)(F)F)CC[OH+]1 | 8.144 |
| methoxycarbonyl | COC(=O)C1CN(C(F)(F)F)CCO1 | COC(=O)C1CN(C(F)(F)F)CC[OH+]1 | 8.432 |
| trifluoromethyl | FC(F)(F)C1CN(C(F)(F)F)CCO1 | FC(F)(F)C1CN(C(F)(F)F)CC[OH+]1 | 7.716 |
| hydroxymethyl | OCC1CN(C(F)(F)F)CCO1 | OCC1CN(C(F)(F)F)CC[OH+]1 | 8.469 |
| ethyl | CCC1CN(C(F)(F)F)CCO1 | CCC1CN(C(F)(F)F)CC[OH+]1 | 8.340 |
| tert-butyl | CC(C)(C)C1CN(C(F)(F)F)CCO1 | CC(C)(C)C1CN(C(F)(F)F)CC[OH+]1 | 8.535 |
| acetyl | CC(=O)C1CN(C(F)(F)F)CCO1 | CC(=O)C1CN(C(F)(F)F)CC[OH+]1 | 8.378 |
| isopropyl | CC(C)C1CN(C(F)(F)F)CCO1 | CC(C)C1CN(C(F)(F)F)CC[OH+]1 | 8.368 |
| cyano | N#CC1CN(C(F)(F)F)CCO1 | N#CC1CN(C(F)(F)F)CC[OH+]1 | 7.583 |
| formyl | O=CC1CN(C(F)(F)F)CCO1 | O=CC1CN(C(F)(F)F)CC[OH+]1 | 8.140 |
| phenyl | FC(F)(F)N1CCOC(c2ccccc2)C1 | FC(F)(F)N1CC[OH+]C(c2ccccc2)C1 | 8.500 |
| nitro | O=[N+]([O-])C1CN(C(F)(F)F)CCO1 | O=[N+]([O-])C1CN(C(F)(F)F)CC[OH+]1 | 7.644 |
| H | FC(F)(F)N1CCOCC1 | FC(F)(F)N1CC[OH+]CC1 | 8.104 |
| methoxy | COC1CN(C(F)(F)F)CCO1 | COC1CN(C(F)(F)F)CC[OH+]1 | 8.266 |
| benzyl | FC(F)(F)N1CCOC(Cc2ccccc2)C1 | FC(F)(F)N1CC[OH+]C(Cc2ccccc2)C1 | 8.610 |
| mercapto | FC(F)(F)N1CCOC(S)C1 | FC(F)(F)N1CC[OH+]C(S)C1 | 8.063 |
| vinyl | C=CC1CN(C(F)(F)F)CCO1 | C=CC1CN(C(F)(F)F)CC[OH+]1 | 8.341 |
| carboxy | O=C(O)C1CN(C(F)(F)F)CCO1 | O=C(O)C1CN(C(F)(F)F)CC[OH+]1 | 8.219 |
| methylthio | CSC1CN(C(F)(F)F)CCO1 | CSC1CN(C(F)(F)F)CC[OH+]1 | 8.300 |
| cyclopropyl | FC(F)(F)N1CCOC(C2CC2)C1 | FC(F)(F)N1CC[OH+]C(C2CC2)C1 | 8.466 |